**Bond strengths (computed, gas phase, 298.15 K, machine-learned potential, ±1.8 kJ/mol)**

COC(=O)C=NO:

bond: radicals formed | bond dissociation enthalpy (kJ/mol)
C-H: COC(=O)[C]=NO + [H] | 445
C-O: C[O] + O=[C]C=NO | 417
C-H: [CH2]OC(=O)C=NO + [H] | 416
C-C: CO[C]=O + [CH]=NO | 403
C-O: [CH3] + [O]C(=O)C=NO | 372
O-H: COC(=O)C=N[O] + [H] | 343
N-O: COC(=O)C=[N] + [OH] | 264

COCC=NO:

C-H: COC[C]=NO + [H] | 442
C-H: [CH2]OCC=NO + [H] | 405
C-C: [CH2]OC + [CH]=NO | 388
O-H: COCC=N[O] + [H] | 353
C-O: [CH3] + [O]CC=NO | 352
C-H: CO[CH]C=NO + [H] | 341
C-O: C[O] + [CH2]C=NO | 293
N-O: COCC=[N] + [OH] | 260

COc1ccc(C=NO)cc1:

C-C: COc1cc[c]cc1 + [CH]=NO | 475
C-H: COc1c[c]c(C=NO)cc1 + [H] | 472
C-H: COc1[c]cc(C=NO)cc1 + [H] | 471
C-H: COc1ccc([C]=NO)cc1 + [H] | 434
C-O: C[O] + ON=Cc1cc[c]cc1 | 429
C-H: [CH2]Oc1ccc(C=NO)cc1 + [H] | 409
O-H: COc1ccc(C=N[O])cc1 + [H] | 347
C-O: [CH3] + [O]c1ccc(C=NO)cc1 | 263
N-O: COc1ccc(C=[N])cc1 + [OH] | 262